Distorted molecules, calculated forces (meV/Å, ±9) and positions (Å). Atoms in the order of the SMILES, hydrogens last

CC(=O)O[C@H](CC(N)=O)CC(=O)O:

Energy above the relaxed shape: 322 meV

C1: force (95, 24, 773); at (3.281, 0.753, -0.372)
C2: force (450, 1703, 644); at (2.135, -0.215, -0.503)
O3: force (-306, -1338, -815); at (2.087, -1.094, -1.297)
O4: force (-248, -200, -15); at (1.154, 0.106, 0.371)
C5: force (285, -959, 1); at (0.014, -0.783, 0.399)
C6: force (2327, 797, -1692); at (-0.890, -0.556, -0.808)
C7: force (-418, 281, -217); at (-1.341, 0.881, -0.910)
N8: force (-91, -928, 673); at (-0.828, 1.649, -1.919)
O9: force (217, 229, -175); at (-2.168, 1.324, -0.114)
C10: force (1654, -863, 523); at (-0.672, -0.521, 1.743)
C11: force (202, 563, -894); at (-1.937, -1.288, 1.918)
O12: force (533, -2659, 1556); at (-2.009, -2.365, 2.381)
O13: force (-1067, 1973, -1053); at (-3.021, -0.756, 1.424)
H14: force (-213, 157, -485); at (3.697, 0.664, 0.649)
H15: force (-79, -2, -100); at (4.059, 0.513, -1.087)
H16: force (106, -269, 41); at (2.923, 1.780, -0.504)
H17: force (-655, 918, 320); at (0.431, -1.825, 0.309)
H18: force (-1006, -38, 1065); at (-0.253, -0.791, -1.722)
H19: force (-740, -548, -59); at (-1.734, -1.196, -0.751)
H20: force (73, -11, -90); at (-1.150, 2.596, -1.999)
H21: force (-234, 299, 182); at (-0.192, 1.241, -2.589)
H22: force (-514, 281, -446); at (0.036, -0.846, 2.535)
H23: force (-41, 991, 58); at (-0.860, 0.518, 1.841)
H24: force (-329, -402, 205); at (-2.797, 0.098, 0.968)

COC(=O)/C=C(\C)S:

Energy above the relaxed shape: 175 meV

C1: force (1480, -1283, 503); at (1.906, -2.379, -0.879)
O2: force (-1506, 1227, -386); at (0.713, -1.708, -1.067)
C3: force (-101, -318, 620); at (0.515, -0.641, -0.261)
O4: force (-232, 292, -308); at (1.314, -0.372, 0.611)
C5: force (1210, 792, 1129); at (-0.796, 0.000, -0.543)
C6: force (-276, -735, -240); at (-1.266, 1.091, 0.113)
C7: force (-444, 789, 147); at (-0.613, 1.817, 1.246)
S8: force (386, 820, 765); at (-2.886, 1.622, -0.387)
H9: force (-475, -290, 74); at (2.784, -1.725, -1.043)
H10: force (4, 258, -1072); at (1.970, -2.787, 0.168)
H11: force (254, 339, 644); at (1.880, -3.182, -1.640)
H12: force (-643, -431, -854); at (-1.350, -0.448, -1.315)
H13: force (384, -158, -163); at (0.322, 1.375, 1.534)
H14: force (-29, -551, 177); at (-0.462, 2.878, 0.959)
H15: force (13, -3, -451); at (-1.255, 1.813, 2.143)
H16: force (-22, -747, -585); at (-2.924, 2.725, 0.436)